## Conformers, calculated (gas phase, atoms numbered as in the SMILES, hydrogens last, from a machine-learned potential, ±0.4 kJ/mol)

### COC(=O)c1c(C(F)F)ncc(CF)c1C#N

conformer	shape	energy above the lowest (kJ/mol)
1	C1-O2-C3-O4 -5°; O2-C3-C5-C6 -60°; C5-C6-C7-F8 83°; C11-C12-C13-F14 0°	0.0
2	C1-O2-C3-O4 2°; O2-C3-C5-C6 -136°; C5-C6-C7-F8 173°; C11-C12-C13-F14 -1°	1.3
3	C1-O2-C3-O4 -5°; O2-C3-C5-C6 -48°; C5-C6-C7-F8 -47°; C11-C12-C13-F14 1°	4.4
4	C1-O2-C3-O4 3°; O2-C3-C5-C6 -134°; C5-C6-C7-F8 173°; C11-C12-C13-F14 -98°	4.8

### CC(C)(C)N1CCC(C(=O)O)CC1

conformer	shape	energy above the lowest (kJ/mol)
1	C1-C2-N5-C6 174°; C7-C8-C9-O10 -13°; C8-C9-O11-H28 179°; C2 on N5 equatorial; C9 on C8 equatorial	0.0
2	C1-C2-N5-C6 -67°; C7-C8-C9-O10 6°; C8-C9-O11-H28 -178°; C2 on N5 equatorial; C9 on C8 axial	2.5
3	C1-C2-N5-C6 -68°; C7-C8-C9-O10 -34°; C8-C9-O11-H28 177°	17.7
4	C1-C2-N5-C6 -64°; C7-C8-C9-O10 -110°; C8-C9-O11-H28 1°; C2 on N5 equatorial; C9 on C8 equatorial	20.9